Reaction energies, calculated (isolated molecules, 298.15 K, machine-learned potential, ±0.6 kcal/mol)

{"reaction": "NC1=CC2CC1CC2Cl + hydrogen chloride, Cl ⇌ NC1=CC2CCC1C2 + chlorine, ClCl", "type": "reverse of the chlorination of a saturated carbon", "heat_of_reaction_kcal_per_mol": 33.2, "delta_g_kcal_per_mol": 32.5}
{"reaction": "OC1=CC2CCC1C2Cl + hydrogen chloride, Cl ⇌ OC1=CC2CCC1C2 + chlorine, ClCl", "type": "reverse of the chlorination of a saturated carbon", "heat_of_reaction_kcal_per_mol": 32.5, "delta_g_kcal_per_mol": 31.9}
{"reaction": "OCC1CC2CCC1C2 ⇌ OCC1=CC2CCC1C2 + hydrogen, [H][H]", "type": "reverse of the hydrogenation of the C=C bond", "heat_of_reaction_kcal_per_mol": 31.0, "delta_g_kcal_per_mol": 22.0}